Proton affinities, calculated (isolated molecules, 298.15 K, ±1.9 kJ/mol):

CSC1CCCC1N

ion formed	atom	proton affinity (kJ/mol)
CSC1CCCC1[NH3+]	N	944
C[SH+]C1CCCC1N	S	883

CSC1CCCC1S

ion formed	atom	proton affinity (kJ/mol)
C[SH+]C1CCCC1S	S	861
CSC1CCCC1[SH2+]	S	828

CSC1CCCC1SC

ion formed	atom	proton affinity (kJ/mol)
CSC1CCCC1[SH+]C	S	873